Enthalpies of isomers, calculated (isolated molecules, 298.15 K):

C9H16F3NO2S (±0.011 eV)

isomer,enthalpy above the lowest of these (eV)
CC(C)(CS(N)(=O)=O)[C@H]1C[C@@H](C(F)(F)F)C1,0.000
CC(C)(CS(N)(=O)=O)[C@H]1C[C@H](C(F)(F)F)C1,0.052

C8H14F2 (±0.009 eV)

isomer,enthalpy above the lowest of these (eV)
C[C@@H]1CCCC[C@H]1C(F)F,0.000
C[C@@H]1CCCC[C@@H]1C(F)F,0.051

C6H9NO4 (±0.009 eV)

isomer,enthalpy above the lowest of these (eV)
O=C(O)[C@@H](N[C@H]1CO1)[C@@H]1CO1,0.016
O=C(O)[C@@H](N[C@H]1CO1)[C@H]1CO1,0.042
O=C(O)[C@@H](N[C@@H]1CO1)[C@H]1CO1,0.000
O=C(O)[C@@H](N[C@@H]1CO1)[C@@H]1CO1,0.050

C4H12O3Si (±0.008 eV)

isomer,enthalpy above the lowest of these (eV)
OCC[C@@H](O)[C@@H](O)[SiH3],0.024
OCC[C@@H](O)[C@H](O)[SiH3],0.000

C8H9NO (±0.02 eV)

isomer,enthalpy above the lowest of these (eV)
c1cnc2c(c1)CCOC2,0.000
O=c1cc(C2CC2)cc[nH]1,0.203
CC(=O)C1=C[C@@H](CC#N)C1,1.239
N#CC1=CCC[C@@H]1[C@@H]1CO1,1.490
C=CCC(=O)/N=C/C#CC,2.306

C4H6N2OS2 (±0.018 eV)

isomer,enthalpy above the lowest of these (eV)
OCCSc1ncns1,0.000
CCOc1nnsc1S,1.078

C11H9ClO (±0.01 eV)

isomer,enthalpy above the lowest of these (eV)
C=C/C=C\C(=O)c1ccc(Cl)cc1,0.077
C=C/C=C/C(=O)c1ccc(Cl)cc1,0.000

C8H17O3P (±0.01 eV)

isomer,enthalpy above the lowest of these (eV)
CCC/C=C\CP(=O)(OC)OC,0.019
CCC/C=C/CP(=O)(OC)OC,0.000